Calculated positions (Å) and forces (eV/Å, ±0.009), a distorted molecule. Atoms in the order of the SMILES, hydrogens last

OO[C@H]1CCC[C@H](C(F)(F)F)C1

Energy above the relaxed shape: 0.246 eV

atom x y z Fx Fy Fz
O1 -2.860 0.650 -0.771 -0.904 0.486 -1.346
O2 -1.525 0.925 -1.271 0.279 -0.569 0.212
C3 -0.806 -0.342 -1.229 -0.468 1.193 -0.872
C4 0.551 0.022 -1.791 -0.229 -0.184 -1.649
C5 1.327 0.936 -0.884 1.256 0.164 -0.595
C6 1.455 0.321 0.504 1.145 0.711 0.036
C7 0.084 0.050 1.067 -0.289 -0.899 0.065
C8 0.186 -0.558 2.443 0.468 1.663 0.427
F9 0.848 -1.695 2.477 0.402 -0.821 -0.148
F10 0.832 0.302 3.269 0.401 -0.028 -0.108
F11 -0.974 -0.743 3.033 -1.206 -0.495 0.010
C12 -0.728 -0.884 0.149 1.340 -0.214 0.714
H13 -3.384 0.912 -1.580 0.754 -0.441 1.318
H14 -1.329 -1.021 -1.890 -0.112 -0.251 -0.146
H15 1.090 -0.931 -1.949 -0.084 0.433 0.054
H16 0.415 0.502 -2.809 0.108 -0.602 1.084
H17 2.339 1.086 -1.358 -0.860 -0.053 0.664
H18 0.851 1.924 -0.847 0.059 -0.244 0.146
H19 2.062 -0.597 0.471 -0.302 0.151 -0.120
H20 2.026 1.030 1.133 -0.408 -0.388 -0.062
H21 -0.437 0.988 1.185 -0.277 0.261 0.073
H22 -0.224 -1.861 0.108 -0.038 0.194 -0.048
H23 -1.686 -1.060 0.564 -1.034 -0.066 0.292

Bond to hydrogen, length, relaxed length, force on H away from its neighbour:
O1–H13 0.999 0.963 -1.579
C3–H14 1.082 1.092 0.301
C4–H15 1.106 1.092 -0.422
C4–H16 1.134 1.090 -1.241
C5–H17 1.128 1.090 -1.058
C5–H18 1.097 1.092 -0.240
C6–H19 1.101 1.094 -0.289
C6–H20 1.107 1.089 -0.494
C7–H21 1.079 1.092 0.368
C12–H22 1.100 1.093 -0.188
C12–H23 1.059 1.088 1.061